Computed isomers (isolated molecules, 298.15 K, ±0.009 eV)

C8H9NO4

isomer                     ΔH relative to the lowest isomer listed (eV)
CC(=O)OCC(=O)/C=C(/O)CC#N  0.393
CC(=O)OCC(=O)/C=C(\O)CC#N  0.000

C6H10O3

isomer                      ΔH relative to the lowest isomer listed (eV)
CCC(=O)[C@@H](O)[C@@H]1CO1  0.000
CCC(=O)[C@@H](O)[C@H]1CO1   0.026